**Tautomers, calculated (isolated molecules, 298.15 K, ±0.4 kcal/mol)**

tautomer A: tautomer B | ΔH (A to B) (kcal/mol) | ΔG (A to B) (kcal/mol)
- Cc1cccnc1C: C=C1NC=CC=C1C | 21.1 | 21.6
- CSCCCCCC(N)=O: CSCCCCCC(=N)O | 12.6 | 12.9
- CSCCCCCC(N)=O: CSCCCCC=C(N)O | 21.9 | 22.5
- NCCC=CC(=O)CBr: NCC=CCC(=O)CBr | 2.6 | 2.0
- NCCC=CC(=O)CBr: NCC=CCC(O)=CBr | 9.5 | 9.4
- NCCC=CC(=O)CBr: NCC=CC=C(O)CBr | 5.7 | 5.5
- NCCC=CC(=O)CBr: NCCC=CC(O)=CBr | 5.8 | 5.9